# Calculated reaction thermochemistry (isolated molecules, 298.15 K, ±2 kJ/mol)

{"reaction": "C=C(C)C=CCC#N + ethylene, C=C -> CC1=CC(CC#N)CCC1", "delta_h_kj_per_mol": -173.0, "delta_g_kj_per_mol": -115.2}
{"reaction": "[N-]=[N+]=NC=CO + hydrogen bromide, Br -> [N-]=[N+]=NC(Br)CO", "delta_h_kj_per_mol": -48.3, "delta_g_kj_per_mol": -3.6}
{"reaction": "CC(O)CCC=O + chlorine, ClCl -> CC(O)C(Cl)CC=O + hydrogen chloride, Cl", "delta_h_kj_per_mol": -124.4, "delta_g_kj_per_mol": -118.9}
{"reaction": "C=C=CCC(C)=O + water, O -> CC(=O)CC=C(C)O", "delta_h_kj_per_mol": -131.5, "delta_g_kj_per_mol": -79.2}
{"reaction": "Nc1ccc(Cl)nc1 + chlorine, ClCl -> Nc1cnc(Cl)cc1Cl + hydrogen chloride, Cl", "delta_h_kj_per_mol": -124.4, "delta_g_kj_per_mol": -121.7}
{"reaction": "ClC1COO1 + chlorine, ClCl -> ClC1(Cl)COO1 + hydrogen chloride, Cl", "delta_h_kj_per_mol": -113.8, "delta_g_kj_per_mol": -111.4}
{"reaction": "NC(=O)CO + water, O -> ammonia, N + O=C(O)CO", "delta_h_kj_per_mol": 7.7, "delta_g_kj_per_mol": 9.8}